**Conformers (calculated, gas phase, atoms numbered as in the SMILES, hydrogens last, ±0.1 kcal/mol)**

COC(=O)[C@@H](C#N)CC(F)F:

conformer	shape	energy above the lowest (kcal/mol)
1	C1-O2-C3-O4 2°; O2-C3-C5-C6 63°; C3-C5-C8-C9 66°; C5-C8-C9-F10 172°	0.00
2	C1-O2-C3-O4 3°; O2-C3-C5-C6 -2°; C3-C5-C8-C9 -72°; C5-C8-C9-F10 178°	0.95
3	C1-O2-C3-O4 -1°; O2-C3-C5-C6 -35°; C3-C5-C8-C9 175°; C5-C8-C9-F10 -61°	1.06
4	C1-O2-C3-O4 -1°; O2-C3-C5-C6 153°; C3-C5-C8-C9 176°; C5-C8-C9-F10 -61°	1.22
5	C1-O2-C3-O4 1°; O2-C3-C5-C6 -73°; C3-C5-C8-C9 68°; C5-C8-C9-F10 -59°	1.55

COC(=O)[C@@H](C#N)CCl:

conformer	shape	energy above the lowest (kcal/mol)
1	C1-O2-C3-O4 1°; O2-C3-C5-C6 92°; C3-C5-C8-Cl9 68°	0.00
2	C1-O2-C3-O4 0°; O2-C3-C5-C6 -73°; C3-C5-C8-Cl9 59°	0.43
3	C1-O2-C3-O4 1°; O2-C3-C5-C6 5°; C3-C5-C8-Cl9 -64°	0.51
4	C1-O2-C3-O4 2°; O2-C3-C5-C6 60°; C3-C5-C8-Cl9 173°	0.58
5	C1-O2-C3-O4 -2°; O2-C3-C5-C6 -178°; C3-C5-C8-Cl9 -58°	1.32

COC(=O)[C@@H](C#N)C[SiH3]:

conformer	shape	energy above the lowest (kcal/mol)
1	C1-O2-C3-O4 2°; O2-C3-C5-C6 79°; C3-C5-C8-Si9 72°	0.00
2	C1-O2-C3-O4 -1°; O2-C3-C5-C6 -58°; C3-C5-C8-Si9 57°	0.15
3	C1-O2-C3-O4 0°; O2-C3-C5-C6 34°; C3-C5-C8-Si9 -70°	0.19
4	C1-O2-C3-O4 -1°; O2-C3-C5-C6 -37°; C3-C5-C8-Si9 175°	0.21
5	C1-O2-C3-O4 -1°; O2-C3-C5-C6 150°; C3-C5-C8-Si9 176°	0.58

COC(=O)C[C@@H](C#N)C(=O)O:

conformer	shape	energy above the lowest (kcal/mol)
1	C1-O2-C3-O4 1°; O2-C3-C5-C6 171°; C3-C5-C6-C7 173°; C5-C6-C9-O10 -16°; C6-C9-O11-H18 179°	0.00
2	C1-O2-C3-O4 0°; O2-C3-C5-C6 175°; C3-C5-C6-C7 -66°; C5-C6-C9-O10 35°; C6-C9-O11-H18 -178°	1.08
3	C1-O2-C3-O4 0°; O2-C3-C5-C6 -161°; C3-C5-C6-C7 72°; C5-C6-C9-O10 11°; C6-C9-O11-H18 -178°	1.35
4	C1-O2-C3-O4 0°; O2-C3-C5-C6 178°; C3-C5-C6-C7 179°; C5-C6-C9-O10 150°; C6-C9-O11-H18 -179°	1.71
5	C1-O2-C3-O4 -1°; O2-C3-C5-C6 -14°; C3-C5-C6-C7 -60°; C5-C6-C9-O10 35°; C6-C9-O11-H18 -177°	2.29

COC(=O)C[C@@H](C#N)C(C)(C)C:

conformer	shape	energy above the lowest (kcal/mol)
1	C1-O2-C3-O4 -1°; O2-C3-C5-C6 153°; C3-C5-C6-C7 150°; C5-C6-C9-C10 -67°	0.00
2	C1-O2-C3-O4 0°; O2-C3-C5-C6 -150°; C3-C5-C6-C7 68°; C5-C6-C9-C10 63°	0.14
3	C1-O2-C3-O4 3°; O2-C3-C5-C6 40°; C3-C5-C6-C7 55°; C5-C6-C9-C10 59°	0.97
4	C1-O2-C3-O4 -1°; O2-C3-C5-C6 -45°; C3-C5-C6-C7 160°; C5-C6-C9-C10 -64°	1.05
5	C1-O2-C3-O4 3°; O2-C3-C5-C6 66°; C3-C5-C6-C7 -72°; C5-C6-C9-C10 167°	2.02